# Geometry (computed, gas phase, Å, at the energy minimum)

## C[Si](C)(C)/C=C/C=C\C=C/[N+](=O)[O-], C9H15NO2Si

28
C[Si](C)(C)/C=C/C=C\C=C/[N+](=O)[O-]
C 1.1189 -2.2721 1.0567
Si 0.3384 -1.0789 2.2619
H 1.9971 -1.3133 4.0807
H 0.2439 0.1109 -2.6129
H -0.7018 -2.7493 3.7633
H -1.5595 -1.2127 3.8505
H 0.3918 -2.6432 0.3330
H 1.9407 -1.8104 0.5076
H -0.8305 1.1860 1.8704
H 1.1787 0.2438 4.1841
C -0.2113 1.0112 -3.0052
H 2.4511 -0.0029 2.9891
H 0.3512 0.3531 -4.9543
H 0.2113 -0.2435 -0.6049
H -1.2815 2.4248 -0.0806
H -1.2510 2.8205 -2.4224
C -0.3370 0.3840 1.3217
C -0.1253 1.0993 -4.3423
O -1.2350 3.1121 -4.6320
H -1.8171 -2.2860 2.4761
H 1.5223 -3.1344 1.5899
C -0.2691 0.5303 -0.0170
C -1.0660 -1.9087 3.1707
N -0.6351 2.1817 -5.1556
C -0.8133 1.6795 -0.7138
O -0.4201 2.0820 -6.3593
C -0.8013 1.9167 -2.0473
C 1.6095 -0.4806 3.4917

Rotational constants (GHz): 2.006, 0.190, 0.184

## C[Si](C)(C)/C=C/C=C\C=C\[N+](=O)[O-], C9H15NO2Si

28
C[Si](C)(C)/C=C/C=C\C=C\[N+](=O)[O-]
C -1.1874 0.8855 1.6208
C 1.5645 -3.4627 0.3446
H -1.0812 0.6700 2.6779
H 2.2650 -4.0433 -0.2579
C -2.1406 1.7697 1.2500
H 2.1890 -1.7185 -2.3485
H -0.3559 0.3692 -0.3244
C 3.5794 -1.1846 0.5619
C -0.2778 0.1787 0.7402
O -4.5299 4.1969 -1.9949
H 0.4892 -1.4289 -1.9947
C 1.5064 -1.1755 -1.6929
H -1.8258 1.7566 -0.9252
H 1.6573 -0.1099 -1.8706
H 3.7758 -0.1260 0.3893
Si 1.8299 -1.6323 0.0868
C -2.4103 2.1635 -0.1121
N -3.6172 3.4000 -1.8065
H 3.7685 -1.3924 1.6159
H 0.5533 -3.7590 0.0644
H -2.7544 2.2211 2.0192
C 0.6467 -0.6956 1.1851
H 0.6850 -0.8536 2.2627
C -3.3767 3.0315 -0.4264
O -2.9195 2.9130 -2.6855
H 4.2977 -1.7605 -0.0237
H 1.7168 -3.7391 1.3889
H -4.0477 3.5262 0.2556

Rotational constants (GHz): 1.434, 0.212, 0.196